Reaction thermochemistry, calculated (isolated molecules, 298.15 K, ±0.04 eV)

reaction	type	heat of reaction (eV)	Gibbs energy of reaction (eV)
COC(=O)c1cccc(NCS(C)(=O)=O)c1 + O[N+](=O)[O-] → COC(=O)c1cc(NCS(C)(=O)=O)cc([N+](=O)[O-])c1 + O	nitration of the aromatic ring with nitric acid	-1.279	-1.209